Relaxed molecules, calculated positions (Å). Atoms in the order of the SMILES, hydrogens last

atom x y z
N1 2.561 2.509 3.225
C2 1.761 1.858 2.704
C3 0.732 1.040 2.105
C4 -0.326 0.580 2.878
C5 -1.263 -0.200 2.213
N6 -1.169 -0.494 0.922
C7 -0.104 0.005 0.271
C8 0.017 -0.305 -1.144
C9 -0.843 -1.051 -1.913
C10 -0.417 -1.149 -3.258
C11 0.756 -0.475 -3.476
S12 1.346 0.277 -2.063
N13 0.859 0.765 0.808
H14 -0.406 0.817 3.927
H15 -2.120 -0.604 2.738
H16 -1.737 -1.499 -1.508
H17 -0.948 -1.687 -4.026
H18 1.301 -0.385 -4.401

Bonds of each atom but hydrogen, with their lengths:
N1: C2 1.156
C2: N1 1.156, C3 1.445
C3: C2 1.445, C4 1.389, N13 1.332
C4: C3 1.389, C5 1.389, H14 1.078
C5: C4 1.389, N6 1.327, H15 1.083
N6: C5 1.327, C7 1.344
C7: N6 1.344, C8 1.454, N13 1.339
C8: C7 1.454, C9 1.374, S12 1.717
C9: C8 1.374, C10 1.414, H16 1.079
C10: C9 1.414, C11 1.370, H17 1.078
C11: C10 1.370, S12 1.706, H18 1.077
S12: C8 1.717, C11 1.706
N13: C3 1.332, C7 1.339

Triple bond: N1#C2
Aromatic bonds: C3:C4, C3:N13, C4:C5, C5:N6, N6:C7, C7:N13, C8:C9, C8:S12, C9:C10, C10:C11, C11:S12

SMILES: N#Cc1ccnc(-c2cccs2)n1

atom x y z
C1 0.916 0.715 1.222
C2 -0.014 -0.336 0.616
C3 0.630 -1.715 0.763
C4 -1.341 -0.335 1.375
C5 -0.299 -0.079 -0.876
C6 -1.027 1.240 -1.175
O7 -0.419 1.753 -2.353
O8 0.986 1.459 -2.110
C9 0.934 0.078 -1.777
H10 1.106 0.471 2.268
H11 0.485 1.714 1.189
H12 1.877 0.751 0.710
H13 1.588 -1.767 0.245
H14 -0.019 -2.492 0.355
H15 0.808 -1.940 1.814
H16 -2.019 -1.089 0.972
H17 -1.176 -0.558 2.429
H18 -1.837 0.634 1.315
H19 -0.901 -0.915 -1.239
H20 -2.081 1.112 -1.413
H21 -0.917 1.958 -0.361
H22 0.845 -0.517 -2.686
H23 1.877 -0.142 -1.282

Bonds of each atom but hydrogen, with their lengths:
C1: C2 1.529, H10 1.091, H11 1.089, H12 1.089
C2: C1 1.529, C3 1.529, C4 1.529, C5 1.541
C3: C2 1.529, H13 1.090, H14 1.092, H15 1.089
C4: C2 1.529, H16 1.091, H17 1.090, H18 1.090
C5: C2 1.541, C6 1.536, C9 1.535, H19 1.092
C6: C5 1.536, O7 1.421, H20 1.088, H21 1.091
O7: C6 1.421, O8 1.456
O8: O7 1.456, C9 1.422
C9: C5 1.535, O8 1.422, H22 1.090, H23 1.088

SMILES: CC(C)(C)C1COOC1